# Conformers (calculated, gas phase, atoms numbered as in the SMILES, hydrogens last, machine-learned potential, ±0.1 kcal/mol)

## Nc1ccc(/C=C/C=C/Cl)cc1

conformer: shape | ΔE (kcal/mol)
- 1: H13-N1-C2-C3 156°; C4-C5-C6-C7 180°; C6-C7-C8-C9 -179° | 0.00
- 2: H13-N1-C2-C3 -156°; C4-C5-C6-C7 168°; C6-C7-C8-C9 -34° | 3.11

## Nc1ccc(/C=C\C=C/Cl)cc1

- 1: H13-N1-C2-C3 26°; C4-C5-C6-C7 36°; C6-C7-C8-C9 -171° | 0.00
- 2: H13-N1-C2-C3 28°; C4-C5-C6-C7 -38°; C6-C7-C8-C9 173° | 0.04

## CC(=O)Oc1ncc(C)cn1

- 1: C1-C2-O4-C5 -180°; C2-O4-C5-N6 -92° | 0.00
- 2: C1-C2-O4-C5 29°; C2-O4-C5-N6 -140° | 3.60

## NCCCc1ccncc1

- 1: H11-N1-C2-C3 -68°; N1-C2-C3-C4 -59°; C2-C3-C4-C5 -62°; C3-C4-C5-C6 -80° | 0.00
- 2: H11-N1-C2-C3 -71°; N1-C2-C3-C4 -65°; C2-C3-C4-C5 178°; C3-C4-C5-C6 -86° | 0.69
- 3: H11-N1-C2-C3 -167°; N1-C2-C3-C4 -61°; C2-C3-C4-C5 -58°; C3-C4-C5-C6 111° | 0.89
- 4: H11-N1-C2-C3 58°; N1-C2-C3-C4 -180°; C2-C3-C4-C5 180°; C3-C4-C5-C6 -89° | 1.00
- 5: H11-N1-C2-C3 -178°; N1-C2-C3-C4 178°; C2-C3-C4-C5 178°; C3-C4-C5-C6 84° | 1.10

## CCC(=O)COS(=O)(=O)O

- 1: C1-C2-C3-O4 -1°; C2-C3-C5-O6 -174°; C3-C5-O6-S7 -72°; C5-O6-S7-O8 -15°; O6-S7-O10-H18 -52°; hydrogen bond O10-H···O4 1.77 Å | 0.00
- 2: C1-C2-C3-O4 -63°; C2-C3-C5-O6 178°; C3-C5-O6-S7 70°; C5-O6-S7-O8 16°; O6-S7-O10-H18 51°; hydrogen bond O10-H···O4 1.76 Å | 0.70
- 3: C1-C2-C3-O4 -84°; C2-C3-C5-O6 -165°; C3-C5-O6-S7 -74°; C5-O6-S7-O8 -18°; O6-S7-O10-H18 -52°; hydrogen bond O10-H···O4 1.75 Å | 0.89
- 4: C1-C2-C3-O4 -10°; C2-C3-C5-O6 159°; C3-C5-O6-S7 97°; C5-O6-S7-O8 179°; O6-S7-O10-H18 -18°; hydrogen bond O10-H···O4 1.77 Å | 2.66
- 5: C1-C2-C3-O4 -88°; C2-C3-C5-O6 -159°; C3-C5-O6-S7 -96°; C5-O6-S7-O8 179°; O6-S7-O10-H18 23°; hydrogen bond O10-H···O4 1.80 Å | 3.62

## NC[C@H]1C[C@H]2CSCN[C@H]2C1

- 1: H12-N1-C2-C3 156°; N1-C2-C3-C4 -66°; C4 on C5 axial; C11 on C10 equatorial; hydrogen bond N9-H···N1 2.21 Å | 0.00
- 2: H12-N1-C2-C3 68°; N1-C2-C3-C4 178° | 3.76
- 3: H12-N1-C2-C3 177°; N1-C2-C3-C4 179° | 4.06
- 4: H12-N1-C2-C3 164°; N1-C2-C3-C4 -62° | 4.19
- 5: H12-N1-C2-C3 -68°; N1-C2-C3-C4 65° | 4.83